# Reaction enthalpies from bond strengths, calculated (isolated molecules, 298.15 K, bond dissociation enthalpies in kJ/mol, machine-learned potential, ±2 kJ/mol)

NC(=O)c1cncc(C=O)c1 + hydrogen fluoride, F → NC(=O)c1cncc(F)c1 + formaldehyde, C=O; broken C-C in NC(=O)c1cncc(C=O)c1 410, F-H in hydrogen fluoride, F 570; formed C-F in NC(=O)c1cncc(F)c1 524, C-H in formaldehyde, C=O 368; ΔH 980 - 892 = 88 kJ/mol

NC(=O)c1cncc(Cl)c1 + methane, C → CC(=O)c1cncc(Cl)c1 + ammonia, N; broken C-N in NC(=O)c1cncc(Cl)c1 415, C-H in methane, C 438; formed C-C in CC(=O)c1cncc(Cl)c1 360, N-H in ammonia, N 449; ΔH 853 - 809 = 44 kJ/mol

NC(=O)c1cncc(N)c1 + chlorine, ClCl → Nc1cncc(Cl)c1 + NC(=O)Cl; broken C-C in NC(=O)c1cncc(N)c1 422, Cl-Cl in chlorine, ClCl 242; formed C-Cl in Nc1cncc(Cl)c1 403, C-Cl in NC(=O)Cl 353; ΔH 664 - 756 = -92 kJ/mol

NCc1cncc(-c2ccccc2)c1 + methane, C → CCc1cncc(-c2ccccc2)c1 + ammonia, N; broken C-N in NCc1cncc(-c2ccccc2)c1 308, C-H in methane, C 438; formed C-C in CCc1cncc(-c2ccccc2)c1 326, N-H in ammonia, N 449; ΔH 746 - 775 = -29 kJ/mol

NCc1cncc(CN)c1 + hydrogen, [H][H] → 3-aminomethylpyridine, NCc1cccnc1 + methylamine, CN; broken C-C in NCc1cncc(CN)c1 399, H-H in hydrogen, [H][H] 435; formed C-H in 3-aminomethylpyridine, NCc1cccnc1 472, C-H in methylamine, CN 388; ΔH 834 - 860 = -26 kJ/mol